## Conformers of CC[C@](C)(CSC)c1sc([P@@](C)CNN)nc1SCF (computed, isolated molecules, atoms numbered as in the SMILES, hydrogens last, from a machine-learned potential, ±0.4 kJ/mol)

conformer: shape | relative energy (kJ/mol)
- 1: C1-C2-C3-C4 -67°; C2-C3-C5-S6 179°; C3-C5-S6-C7 134°; C2-C3-C8-S9 -127°; S9-C10-P11-C12 -177° | 0.0
- 2: C1-C2-C3-C4 63°; C2-C3-C5-S6 -56°; C3-C5-S6-C7 -95°; C2-C3-C8-S9 11°; S9-C10-P11-C12 9° | 2.6
- 3: C1-C2-C3-C4 -66°; C2-C3-C5-S6 57°; C3-C5-S6-C7 -97°; C2-C3-C8-S9 -126°; S9-C10-P11-C12 179° | 9.5
- 4: C1-C2-C3-C4 177°; C2-C3-C5-S6 55°; C3-C5-S6-C7 179°; C2-C3-C8-S9 118°; S9-C10-P11-C12 -169° | 16.5
- 5: C1-C2-C3-C4 178°; C2-C3-C5-S6 163°; C3-C5-S6-C7 83°; C2-C3-C8-S9 -101°; S9-C10-P11-C12 13° | 21.6